Conformers of NC[C@@H]1CC[C@H](B(O)O)CC1 (calculated, isolated molecules, atoms numbered as in the SMILES, hydrogens last, ±0.4 kJ/mol)

| conformer | shape | energy above the lowest (kJ/mol) |
| --- | --- | --- |
| 1 | H12-N1-C2-C3 -175°; N1-C2-C3-C4 -173°; C5-C6-B7-O8 -155°; C6-B7-O8-H22 4°; C6-B7-O9-H23 177°; C2 on C3 equatorial; B7 on C6 axial | 0.0 |
| 2 | H12-N1-C2-C3 -62°; N1-C2-C3-C4 -174°; C5-C6-B7-O8 29°; C6-B7-O8-H22 -3°; C6-B7-O9-H23 -177°; C2 on C3 equatorial; B7 on C6 axial | 0.3 |
| 3 | H12-N1-C2-C3 -59°; N1-C2-C3-C4 62°; C5-C6-B7-O8 -155°; C6-B7-O8-H22 3°; C6-B7-O9-H23 177°; C2 on C3 equatorial; B7 on C6 axial | 2.3 |